A distorted molecule, calculated positions (Å), relaxed positions (Å), forces (eV/Å, ±0.009) and work on the way back, half of force times distance (eV). Atoms in the order of the SMILES, hydrogens last

C=CCOC/C=C\S

atom x y z x0 y0 z0 Fx Fy Fz work
C1 0.974 -1.848 -1.474 0.972 -1.904 -1.567 0.911 -2.855 -5.656 0.342
C2 -0.045 -1.930 -0.707 -0.045 -1.930 -0.707 -2.085 0.446 2.599 0.000
C3 -0.038 -1.190 0.593 -0.038 -1.190 0.593 -0.318 -0.018 0.287 0.000
O4 -1.135 -0.291 0.712 -1.135 -0.291 0.712 -0.003 0.024 0.034 0.000
C5 -1.122 0.759 -0.250 -1.122 0.759 -0.250 -0.005 -0.004 0.013 0.000
C6 0.104 1.628 -0.217 0.104 1.628 -0.217 0.012 -0.001 0.000 0.000
C7 0.608 2.215 0.875 0.608 2.215 0.875 -0.020 -0.017 0.000 0.000
S8 0.029 2.091 2.520 0.029 2.091 2.520 0.011 0.012 0.009 0.000
H9 1.861 -1.323 -1.356 1.861 -1.323 -1.356 1.249 1.061 0.701 0.000
H10 0.950 -2.463 -2.491 0.950 -2.463 -2.491 0.126 1.342 2.152 0.000
H11 -0.936 -2.506 -0.929 -0.936 -2.506 -0.929 0.143 -0.007 -0.135 0.000
H12 0.908 -0.654 0.716 0.908 -0.654 0.716 -0.015 -0.015 -0.013 0.000
H13 -0.155 -1.881 1.427 -0.155 -1.881 1.427 -0.003 0.023 0.031 0.000
H14 -2.006 1.353 -0.012 -2.006 1.353 -0.012 -0.009 0.004 -0.007 0.000
H15 -1.249 0.348 -1.253 -1.249 0.348 -1.253 0.001 0.001 -0.003 0.000
H16 0.609 1.812 -1.157 0.609 1.812 -1.157 0.000 0.003 -0.008 0.000
H17 1.478 2.852 0.793 1.478 2.852 0.793 0.015 0.015 0.000 0.000
H18 -0.830 1.087 2.298 -0.830 1.087 2.298 -0.010 -0.012 -0.004 0.000

Sum of the work: 0.342 eV. Energy above the relaxed shape: 0.359 eV